**Reaction energies (computed, isolated molecules, 298.15 K, ±0.6 kcal/mol)**

reaction	heat of reaction (kcal/mol)	Gibbs energy of reaction (kcal/mol)
CC(=O)OCN=C=O + ClCl (chlorine) → CC(=O)OC(Cl)N=C=O + Cl (hydrogen chloride)	-27.3	-26.9
CC(=O)OCN=C=O + C (methane) → CC (ethane) + O=C=NCOC=O	10.7	10.4
CC(=O)OCN=C=O + ClCl (chlorine) → O=C=NCOC(=O)CCl + Cl (hydrogen chloride)	-22.2	-21.4
CC(=O)OCN=C=O + O (water) → CC(=O)O (acetic acid) + O=C=NCO	3.5	1.6
CC(C)(C)CN=C=O + ClCl (chlorine) → CC(C)(CCl)CN=C=O + Cl (hydrogen chloride)	-28.8	-28.1
CC(C)(C)CN=C=O + ClCl (chlorine) → CC(C)(C)C(Cl)N=C=O + Cl (hydrogen chloride)	-29.5	-28.6
CC(C)(C)CN=C=O + C (methane) → CC(C)C (isobutane) + CCN=C=O	6.0	4.0
CC(C)CN=C=O + ClCl (chlorine) → CC(CCl)CN=C=O + Cl (hydrogen chloride)	-28.8	-28.1
CC(C)CN=C=O + ClCl (chlorine) → CC(C)(Cl)CN=C=O + Cl (hydrogen chloride)	-33.2	-31.9
CC(C)CN=C=O + C (methane) → CCC (propane) + CCN=C=O	4.9	3.0
CCN=C=O + ClCl (chlorine) → CC(Cl)N=C=O + Cl (hydrogen chloride)	-30.0	-29.2
CCN=C=O + C (methane) → CC (ethane) + CN=C=O	4.5	3.4
CCN=C=O + ClCl (chlorine) → O=C=NCCCl + Cl (hydrogen chloride)	-28.0	-27.3